Computed tautomeric equilibria (gas phase, 298.15 K, machine-learned potential, ±0.4 kcal/mol):

tautomer A: tautomer B, ΔH (A to B) (kcal/mol), ΔG (A to B) (kcal/mol)
NC(=O)C(O)C=[N+]([O-])O: NC(=O)C(O)C[N+](=O)[O-], -9.8, -10.4
NC(O)C(O)=C=[N+]([O-])O: NC(=O)C(O)C[N+](=O)[O-], -65.3, -64.4
NC(O)C(O)=C[N+](=O)[O-]: NC(=O)C(O)C[N+](=O)[O-], -20.2, -21.0
N=C(O)C(O)C=[N+]([O-])O: NC(=O)C(O)C[N+](=O)[O-], -22.6, -23.7